# Conformers of C#COC[C@@H]1CC[C@@H](CC)[C@H](Sc2cocc2P(C)C)[C@@H]1F, calculated (gas phase, atoms numbered as in the SMILES, hydrogens last, machine-learned potential, ±0.4 kJ/mol)

conformer: shape, relative energy (kJ/mol)
- 1: C2-O3-C4-C5 64°; O3-C4-C5-C6 -178°; C7-C8-C9-C10 -60°; C8-C11-S12-C13 -170°; C11-S12-C13-C14 115°; C4 on C5 equatorial; C9 on C8 equatorial; S12 on C11 equatorial; F22 on C21 axial, 0.00
- 2: C2-O3-C4-C5 -177°; O3-C4-C5-C6 -174°; C7-C8-C9-C10 -61°; C8-C11-S12-C13 163°; C11-S12-C13-C14 109°; C4 on C5 equatorial; C9 on C8 equatorial; S12 on C11 equatorial; F22 on C21 axial, 1.79
- 3: C2-O3-C4-C5 -179°; O3-C4-C5-C6 53°; C7-C8-C9-C10 67°; C8-C11-S12-C13 179°; C11-S12-C13-C14 110°; C4 on C5 equatorial; C9 on C8 equatorial; S12 on C11 equatorial; F22 on C21 axial, 11.33
- 4: C2-O3-C4-C5 66°; O3-C4-C5-C6 -179°; C7-C8-C9-C10 -66°; C8-C11-S12-C13 -57°; C11-S12-C13-C14 69°; C4 on C5 equatorial; C9 on C8 equatorial; S12 on C11 equatorial; F22 on C21 axial, 13.00
- 5: C2-O3-C4-C5 178°; O3-C4-C5-C6 -65°; C7-C8-C9-C10 -65°; C8-C11-S12-C13 -58°; C11-S12-C13-C14 71°; C4 on C5 equatorial; C9 on C8 equatorial; S12 on C11 equatorial; F22 on C21 axial, 15.23